Electron affinities of radicals, calculated (gas phase, 298.15 K, from a machine-learned potential, ±0.5 kcal/mol):

radical: anion | electron affinity (kcal/mol)
- [NH]c1cccc(NCBr)c1: [NH-]c1cccc(NCBr)c1 | 44.0
- COC(=O)[C]1CCC(SC)CC1: COC(=O)[C-]1CCC(SC)CC1 | 37.2
- CCc1ccc(N(C(=O)OC)S(=O)(=O)C2=N[N]N=N2)[nH]1: CCc1ccc(N(C(=O)OC)S(=O)(=O)c2nn[n-]n2)[nH]1 | 97.8
- CCC1=CC=C(N(C(=O)OC)S(=O)(=O)c2nn[nH]n2)[N]1: CCc1ccc(N(C(=O)OC)S(=O)(=O)c2nn[nH]n2)[n-]1 | 61.8
- CCc1ccc2c(c1)[N]C(CN)=N2: CCc1ccc2nc(CN)[n-]c2c1 | 71.3
- CO[CH]C(=O)C=CCF: CO[CH-]C(=O)C=CCF | 42.6
- [NH]c1ccncn1: [NH-]c1ccncn1 | 61.3